## Computed proton affinities (gas phase, 298.15 K, machine-learned potential, ±2 kJ/mol)

### COP(=O)(OC)c1ccc(S(C)(=O)=O)cc1

ion formed: atom; proton affinity (kJ/mol)
COP(=[OH+])(OC)c1ccc(S(C)(=O)=O)cc1: O; 881
COP(=O)(OC)c1ccc(S(C)(=O)=[OH+])cc1: O; 823
COP(=O)([OH+]C)c1ccc(S(C)(=O)=O)cc1: O; 769

### COc1ccc(C(N)=O)cc1

COc1ccc(C(N)=[OH+])cc1: O; 911
C[OH+]c1ccc(C(N)=O)cc1: O; 768

### COc1ccc(C)cc1

C[OH+]c1ccc(C)cc1: O; 794

### COc1ccc(CC(=O)O)cc1

COc1ccc(CC(O)=[OH+])cc1: O; 843
C[OH+]c1ccc(CC(=O)O)cc1: O; 790